Conformers, computed (isolated molecules, atoms numbered as in the SMILES, hydrogens last, ±0.1 kcal/mol)

**CN(c1ccccc1)c1ncsc1N**

conformer: shape, energy above the lowest (kcal/mol)
1: C1-N2-C3-C4 -9°; C1-N2-C9-N10 -60°; S12-C13-N14-H24 -145°, 0.00
2: C1-N2-C3-C4 -167°; C1-N2-C9-N10 66°; S12-C13-N14-H24 47°, 0.02
3: C1-N2-C3-C4 -166°; C1-N2-C9-N10 62°; S12-C13-N14-H24 50°, 0.03
4: C1-N2-C3-C4 -11°; C1-N2-C9-N10 -71°; S12-C13-N14-H24 -172°, 0.05
5: C1-N2-C3-C4 50°; C1-N2-C9-N10 -61°; S12-C13-N14-H24 -53°, 3.81

**CN(c1ccccc1)c1nnc[nH]1**

1: C1-N2-C3-C4 -151°; C1-N2-C9-N10 20°, 0.00
2: C1-N2-C3-C4 72°; C1-N2-C9-N10 0°, 0.02